Computed bond dissociation enthalpy by substituent (gas phase, 298.15 K, machine-learned potential, ±2 kJ/mol)

| substituent | molecule | product | bond dissociation enthalpy (kJ/mol) |
| --- | --- | --- | --- |
| tert-butyl | CC(CC#N)CC(C)(C)C | CC([CH]C#N)CC(C)(C)C + [H] | 387.1 |
| acetamido | CC(=O)NCC(C)CC#N | CC(=O)NCC(C)[CH]C#N + [H] | 387.7 |
| benzyl | CC(CC#N)CCc1ccccc1 | CC([CH]C#N)CCc1ccccc1 + [H] | 389.8 |
| isopropyl | CC(C)CC(C)CC#N | CC(C)CC(C)[CH]C#N + [H] | 390.2 |
| acetoxy | CC(=O)OCC(C)CC#N | CC(=O)OCC(C)[CH]C#N + [H] | 390.3 |
| methyl | CCC(C)CC#N | CCC(C)[CH]C#N + [H] | 390.5 |
| cyclopropyl | CC(CC#N)CC1CC1 | CC([CH]C#N)CC1CC1 + [H] | 390.8 |
| amino | CC(CN)CC#N | CC([CH]C#N)CN + [H] | 391.1 |
| ethyl | CCCC(C)CC#N | CCCC(C)[CH]C#N + [H] | 391.2 |
| aminomethyl | CC(CC#N)CCN | CC([CH]C#N)CCN + [H] | 391.5 |
| dimethylamino | CC(CC#N)CN(C)C | CC([CH]C#N)CN(C)C + [H] | 391.7 |
| hydroxymethyl | CC(CC#N)CCO | CC([CH]C#N)CCO + [H] | 391.8 |
| methylthio | CSCC(C)CC#N | CSCC(C)[CH]C#N + [H] | 391.8 |
| H | CC(C)CC#N | CC(C)[CH]C#N + [H] | 392.7 |
| fluoro | CC(CF)CC#N | CC([CH]C#N)CF + [H] | 392.9 |
| mercapto | CC(CS)CC#N | CC([CH]C#N)CS + [H] | 392.9 |
| methoxy | COCC(C)CC#N | COCC(C)[CH]C#N + [H] | 393.0 |
| hydroxy | CC(CO)CC#N | CC([CH]C#N)CO + [H] | 393.0 |
| methoxycarbonyl | COC(=O)CC(C)CC#N | COC(=O)CC(C)[CH]C#N + [H] | 393.3 |
| carboxy | CC(CC#N)CC(=O)O | CC([CH]C#N)CC(=O)O + [H] | 393.4 |
| nitro | CC(CC#N)C[N+](=O)[O-] | CC([CH]C#N)C[N+](=O)[O-] + [H] | 393.5 |
| formyl | CC(CC#N)CC=O | CC([CH]C#N)CC=O + [H] | 393.6 |
| chloro | CC(CCl)CC#N | CC([CH]C#N)CCl + [H] | 393.8 |
| trifluoromethyl | CC(CC#N)CC(F)(F)F | CC([CH]C#N)CC(F)(F)F + [H] | 393.8 |
| acetyl | CC(=O)CC(C)CC#N | CC(=O)CC(C)[CH]C#N + [H] | 394.1 |
| ethynyl | C#CCC(C)CC#N | C#CCC(C)[CH]C#N + [H] | 394.2 |
| bromo | CC(CBr)CC#N | CC([CH]C#N)CBr + [H] | 394.2 |
| phenyl | CC(CC#N)Cc1ccccc1 | CC([CH]C#N)Cc1ccccc1 + [H] | 394.4 |
| cyano | CC(CC#N)CC#N | CC([CH]C#N)CC#N + [H] | 394.7 |
| vinyl | C=CCC(C)CC#N | C=CCC(C)[CH]C#N + [H] | 394.7 |
| carbamoyl | CC(CC#N)CC(N)=O | CC([CH]C#N)CC(N)=O + [H] | 395.0 |
| methylsulfonyl | CC(CC#N)CS(C)(=O)=O | CC([CH]C#N)CS(C)(=O)=O + [H] | 396.5 |

| substituent | molecule | product | bond dissociation enthalpy (kJ/mol) |
| --- | --- | --- | --- |
| tert-butyl | CC(C)(C)CNC(=O)NCC(C)(C)C | CC(C)(C)C[NH] + CC(C)(C)CN[C]=O | 389.2 |
| H | CNC(=O)NCC(C)(C)C | C[NH] + CC(C)(C)CN[C]=O | 389.2 |
| methyl | CCNC(=O)NCC(C)(C)C | CC[NH] + CC(C)(C)CN[C]=O | 390.3 |
| ethyl | CCCNC(=O)NCC(C)(C)C | CCC[NH] + CC(C)(C)CN[C]=O | 390.5 |
| isopropyl | CC(C)CNC(=O)NCC(C)(C)C | CC(C)C[NH] + CC(C)(C)CN[C]=O | 390.9 |
| ethynyl | C#CCNC(=O)NCC(C)(C)C | C#CC[NH] + CC(C)(C)CN[C]=O | 390.9 |
| cyclopropyl | CC(C)(C)CNC(=O)NCC1CC1 | CC(C)(C)CN[C]=O + [NH]CC1CC1 | 391.5 |
| carbamoyl | CC(C)(C)CNC(=O)NCC(N)=O | CC(C)(C)CN[C]=O + [NH]CC(N)=O | 392.0 |
| fluoro | CC(C)(C)CNC(=O)NCF | CC(C)(C)CN[C]=O + [NH]CF | 392.2 |
| vinyl | C=CCNC(=O)NCC(C)(C)C | C=CC[NH] + CC(C)(C)CN[C]=O | 392.7 |
| hydroxymethyl | CC(C)(C)CNC(=O)NCCO | CC(C)(C)CN[C]=O + [NH]CCO | 392.9 |
| carboxy | CC(C)(C)CNC(=O)NCC(=O)O | CC(C)(C)CN[C]=O + [NH]CC(=O)O | 393.4 |
| aminomethyl | CC(C)(C)CNC(=O)NCCN | CC(C)(C)CN[C]=O + [NH]CCN | 393.7 |
| amino | CC(C)(C)CNC(=O)NCN | CC(C)(C)CN[C]=O + [NH]CN | 393.8 |
| methoxycarbonyl | COC(=O)CNC(=O)NCC(C)(C)C | COC(=O)C[NH] + CC(C)(C)CN[C]=O | 394.0 |
| cyano | CC(C)(C)CNC(=O)NCC#N | CC(C)(C)CN[C]=O + N#CC[NH] | 394.3 |
| methylthio | CSCNC(=O)NCC(C)(C)C | CSC[NH] + CC(C)(C)CN[C]=O | 394.6 |
| chloro | CC(C)(C)CNC(=O)NCCl | CC(C)(C)CN[C]=O + [NH]CCl | 394.8 |
| mercapto | CC(C)(C)CNC(=O)NCS | CC(C)(C)CN[C]=O + [NH]CS | 395.5 |
| formyl | CC(C)(C)CNC(=O)NCC=O | CC(C)(C)CN[C]=O + [NH]CC=O | 396.3 |
| acetyl | CC(=O)CNC(=O)NCC(C)(C)C | CC(=O)C[NH] + CC(C)(C)CN[C]=O | 396.6 |
| trifluoromethyl | CC(C)(C)CNC(=O)NCC(F)(F)F | CC(C)(C)CN[C]=O + [NH]CC(F)(F)F | 396.7 |
| bromo | CC(C)(C)CNC(=O)NCBr | CC(C)(C)CN[C]=O + [NH]CBr | 397.7 |
| nitro | CC(C)(C)CNC(=O)NC[N+](=O)[O-] | CC(C)(C)CN[C]=O + [NH]C[N+](=O)[O-] | 397.8 |
| phenyl | CC(C)(C)CNC(=O)NCc1ccccc1 | CC(C)(C)CN[C]=O + [NH]Cc1ccccc1 | 398.1 |
| benzyl | CC(C)(C)CNC(=O)NCCc1ccccc1 | CC(C)(C)CN[C]=O + [NH]CCc1ccccc1 | 399.2 |
| methoxy | COCNC(=O)NCC(C)(C)C | COC[NH] + CC(C)(C)CN[C]=O | 400.0 |
| hydroxy | CC(C)(C)CNC(=O)NCO | CC(C)(C)CN[C]=O + [NH]CO | 401.8 |
| dimethylamino | CN(C)CNC(=O)NCC(C)(C)C | CN(C)C[NH] + CC(C)(C)CN[C]=O | 403.5 |
| methylsulfonyl | CC(C)(C)CNC(=O)NCS(C)(=O)=O | CC(C)(C)CN[C]=O + CS(=O)(=O)C[NH] | 404.5 |
| acetoxy | CC(=O)OCNC(=O)NCC(C)(C)C | CC(=O)OC[NH] + CC(C)(C)CN[C]=O | 405.8 |
| acetamido | CC(=O)NCNC(=O)NCC(C)(C)C | CC(=O)NC[NH] + CC(C)(C)CN[C]=O | 408.7 |

| substituent | molecule | product | bond dissociation enthalpy (kJ/mol) |
| --- | --- | --- | --- |
| dimethylamino | CN(C)c1cccc(CC2CC2)c1 | CN(C)c1[c]c(CC2CC2)ccc1 + [H] | 463.6 |
| dimethylphosphoryl | CP(C)(=O)c1cccc(CC2CC2)c1 | CP(C)(=O)c1[c]c(CC2CC2)ccc1 + [H] | 465.4 |
| H | c1ccc(CC2CC2)cc1 | [c]1ccccc1CC1CC1 + [H] | 470.3 |
| methoxymethyl | COCc1cccc(CC2CC2)c1 | COCc1[c]c(CC2CC2)ccc1 + [H] | 471.3 |
| sulfooxy | O=S(=O)(O)Oc1cccc(CC2CC2)c1 | O=S(=O)(O)Oc1[c]c(CC2CC2)ccc1 + [H] | 474.1 |
| methylperoxy | COOc1cccc(CC2CC2)c1 | COOc1[c]c(CC2CC2)ccc1 + [H] | 476.5 |
| hydroperoxy | OOc1cccc(CC2CC2)c1 | OOc1[c]c(CC2CC2)ccc1 + [H] | 477.1 |